## Conformers (calculated, isolated molecules, atoms numbered as in the SMILES, hydrogens last, from a machine-learned potential, ±0.1 kcal/mol)

### C=C[C@H]1CC[C@H](S(=O)(=O)Nc2nncs2)[C@@H](OC(F)(F)F)S1

| conformer | shape | relative energy (kcal/mol) |
| --- | --- | --- |
| 1 | C1-C2-C3-C4 -120°; C5-C6-S7-O8 48°; C6-S7-N10-C11 -66°; S7-N10-C11-N12 144°; C6-C16-O17-C18 -164°; C2 on C3 equatorial; S7 on C6 equatorial; O17 on C16 equatorial | 0.00 |
| 2 | C1-C2-C3-C4 117°; C5-C6-S7-O8 -47°; C6-S7-N10-C11 59°; S7-N10-C11-N12 -135°; C6-C16-O17-C18 -104° | 2.06 |
| 3 | C1-C2-C3-C4 128°; C5-C6-S7-O8 -74°; C6-S7-N10-C11 -65°; S7-N10-C11-N12 149°; C6-C16-O17-C18 -144° | 2.78 |
| 4 | C1-C2-C3-C4 117°; C5-C6-S7-O8 -49°; C6-S7-N10-C11 59°; S7-N10-C11-N12 -136°; C6-C16-O17-C18 -148° | 4.09 |
| 5 | C1-C2-C3-C4 -121°; C5-C6-S7-O8 172°; C6-S7-N10-C11 105°; S7-N10-C11-N12 -78°; C6-C16-O17-C18 -138°; C2 on C3 equatorial; S7 on C6 equatorial; O17 on C16 equatorial | 4.53 |

### C=C[C@H]1CC[C@@H](S(=O)(=O)Nc2nncs2)[C@H](OC(F)(F)F)S1

| conformer | shape | relative energy (kcal/mol) |
| --- | --- | --- |
| 1 | C1-C2-C3-C4 0°; C5-C6-S7-O8 -59°; C6-S7-N10-C11 65°; S7-N10-C11-N12 -148°; C6-C16-O17-C18 147° | 0.00 |
| 2 | C1-C2-C3-C4 -135°; C5-C6-S7-O8 -164°; C6-S7-N10-C11 -61°; S7-N10-C11-N12 135°; C6-C16-O17-C18 137°; C2 on C3 axial; S7 on C6 equatorial; O17 on C16 equatorial | 0.81 |
| 3 | C1-C2-C3-C4 121°; C5-C6-S7-O8 -175°; C6-S7-N10-C11 -59°; S7-N10-C11-N12 134°; C6-C16-O17-C18 147° | 1.82 |
| 4 | C1-C2-C3-C4 128°; C5-C6-S7-O8 81°; C6-S7-N10-C11 75°; S7-N10-C11-N12 -35°; C6-C16-O17-C18 133° | 3.31 |
| 5 | C1-C2-C3-C4 9°; C5-C6-S7-O8 -165°; C6-S7-N10-C11 -79°; S7-N10-C11-N12 55°; C6-C16-O17-C18 137°; C2 on C3 axial; S7 on C6 equatorial; O17 on C16 equatorial | 4.39 |